Deprotonation enthalpies of COC(=O)COC(=O)C=CC(=O)O (computed, isolated molecules, 298.15 K, ±2 kJ/mol):

ion formed: atom | deprotonation enthalpy (kJ/mol)
COC(=O)COC(=O)C=CC(=O)[O-]: O | 1407
COC(=O)[CH-]OC(=O)C=CC(=O)O: C | 1463